## Proton affinities of CCOC(N)(C(=O)O)C1(Cl)CCCCC1F (computed, gas phase, 298.15 K, from a machine-learned potential, ±0.6 kcal/mol)

ion formed: atom, proton affinity (kcal/mol)
CCOC([NH3+])(C(=O)O)C1(Cl)CCCCC1F: N, 222.9